# Computed isomers (isolated molecules, 298.15 K)

## C12H22N4S2 (±1.2 kJ/mol)

isomer: enthalpy above the lowest of these (kJ/mol)
- CC(C)(C)[C@H]1CN[C@](S)(CCCc2nnsn2)C1: 1
- CC(C)(C)[C@H]1CN[C@@](S)(CCCc2nnsn2)C1: 0

## C9H12F2O (±2 kJ/mol)

- C=CO[C@H](/C=C/C1CC1)C(F)F: 22
- C=CC/C=C/[C@H](OC=C)C(F)F: 6
- C=CC[C@H](/C=C/C(F)F)OC=C: 0

## C8H11NO (±0.8 kJ/mol)

- CCC/C=C\C(=O)CC#N: 9
- CCC/C=C/C(=O)CC#N: 0

## C13H15N7O3 (±1.4 kJ/mol)

- CC(=O)N(N)c1cc(CN)ccc1C(=O)c1n[nH]c(/C=N/O)n1: 4
- CC(=O)N(N)c1cc(CN)ccc1C(=O)c1n[nH]c(/C=N\O)n1: 0

## C7H15O2PS (±2 kJ/mol)

- CP(C)[C@H](CC=O)C[S@](C)=O: 142
- COCCC(=O)SCP(C)C: 81
- COCCSC(=O)CP(C)C: 78
- CSCC(=O)C[C@H](O)P(C)C: 64
- CP(C)CSC(=O)CCCO: 41
- C[C@H](CS)OC(=O)CP(C)C: 0

## C5H11NO2S (±1.7 kJ/mol)

- COCOC(=S)CCN: 123
- CN(C)CC(=O)SCO: 80
- COCSC(=O)CCN: 78
- CN(C)CSC(=O)CO: 75
- CN(C)CC(=O)OCS: 69
- CN(C)COC(=O)CS: 51
- CCNC(=O)C[S@](C)=O: 39
- CSCOC(=O)CCN: 23
- CSCC(=O)OCCN: 23
- CSCC(=O)NCCO: 2
- CSCNC(=O)CCO: 0
- C[C@H](CS)OC(=O)CN: 0